Bonds broken and formed, calculated (isolated molecules, 298.15 K, bond dissociation enthalpies in kJ/mol, machine-learned potential, ±1.9 kJ/mol)

O=P(O)(O)CCl + N (ammonia) -> NC(Cl)P(=O)(O)O + [H][H] (hydrogen): ΔH 51 kJ/mol
  broken: C-H in O=P(O)(O)CCl 404, N-H in N (ammonia) 449
  formed: C-N in NC(Cl)P(=O)(O)O 367, H-H in [H][H] (hydrogen) 435

O=P(O)(O)CO + CCl (chloromethane) -> CC(O)P(=O)(O)O + Cl (hydrogen chloride): ΔH -44 kJ/mol
  broken: C-H in O=P(O)(O)CO 376, C-Cl in CCl (chloromethane) 350
  formed: C-C in CC(O)P(=O)(O)O 339, H-Cl in Cl (hydrogen chloride) 431